Calculated bond strengths (gas phase, 298.15 K, some bonds left out, ±0.02 eV)

OB(O)N1CCCC1:

bond: radicals formed, bond dissociation enthalpy (eV)
B-O: hydroxyl radical ([OH]) + O[B]N1CCCC1, 6.318
B-N: O[B]O + C1CC[N]C1, 5.073
O-H: [O]B(O)N1CCCC1 + hydrogen atom ([H]), 4.973
C-H: OB(O)N1[CH]CCC1 + hydrogen atom ([H]), 3.912
C-H: OB(O)N1C[CH]CC1 + hydrogen atom ([H]), 4.332

OB(O)N1CCCSC1:

B-O: hydroxyl radical ([OH]) + O[B]N1CCCSC1, 6.244
B-N: O[B]O + C1C[N]CSC1, 5.122
O-H: [O]B(O)N1CCCSC1 + hydrogen atom ([H]), 4.967
C-H: OB(O)N1C[CH]CSC1 + hydrogen atom ([H]), 4.322
C-H: OB(O)N1CC[CH]SC1 + hydrogen atom ([H]), 4.040
C-H: OB(O)N1[CH]SCCC1 + hydrogen atom ([H]), 3.933